Effects of one substituent (computed, isolated molecules, 298.15 K, ±0.6 kcal/mol)

**Bond dissociation enthalpy**

substituent	molecule	product	bond dissociation enthalpy (kcal/mol)
carbamoyl	NC(=O)CNC(=O)OCCO	[NH]CC(N)=O + O=[C]OCCO	101.3
methylsulfonyl	CS(=O)(=O)CNC(=O)OCCO	CS(=O)(=O)C[NH] + O=[C]OCCO	104.3
cyano	N#CCNC(=O)OCCO	N#CC[NH] + O=[C]OCCO	101.8
trifluoromethyl	O=C(NCC(F)(F)F)OCCO	O=[C]OCCO + [NH]CC(F)(F)F	102.9
mercapto	O=C(NCS)OCCO	O=[C]OCCO + [NH]CS	102.4
acetoxy	CC(=O)OCNC(=O)OCCO	CC(=O)OC[NH] + O=[C]OCCO	102.5
ethyl	CCCNC(=O)OCCO	CCC[NH] + O=[C]OCCO	103.0
aminomethyl	NCCNC(=O)OCCO	[NH]CCN + O=[C]OCCO	102.5

**Proton affinity**

substituent	molecule	product	proton affinity (kcal/mol)
ethynyl	C#CCC(C)OC(=O)Cc1cccs1	C#CCC(C)OC(=[OH+])Cc1cccs1	208.2
fluoro	CC(CF)OC(=O)Cc1cccs1	CC(CF)OC(=[OH+])Cc1cccs1	206.6
H	CC(C)OC(=O)Cc1cccs1	CC(C)OC(=[OH+])Cc1cccs1	207.8
hydroxymethyl	CC(CCO)OC(=O)Cc1cccs1	CC(CCO)OC(=[OH+])Cc1cccs1	212.4
2-hydroxyethyl	CC(CCCO)OC(=O)Cc1cccs1	CC(CCCO)OC(=[OH+])Cc1cccs1	214.4
silyl	CC(C[SiH3])OC(=O)Cc1cccs1	CC(C[SiH3])OC(=[OH+])Cc1cccs1	207.7